Computed bonds broken and formed (gas phase, 298.15 K, bond dissociation enthalpies in kJ/mol, from a machine-learned potential, ±2 kJ/mol)

FCc1cncs1 + bromine, BrBr → FCBr + Brc1cncs1
Broken: C-C in FCc1cncs1 449.5, Br-Br in bromine, BrBr 192.5
Formed: C-Br in FCBr 291.9, C-Br in Brc1cncs1 349.6
ΔH = 642.0 - 641.5 = 0.5 kJ/mol

N#CCc1cncs1 + hydrogen, [H][H] → Cc1cncs1 + hydrogen cyanide, C#N
Broken: C-C in N#CCc1cncs1 433.6, H-H in hydrogen, [H][H] 435.4
Formed: C-H in Cc1cncs1 369.1, C-H in hydrogen cyanide, C#N 528.3
ΔH = 869.0 - 897.4 = -28.4 kJ/mol

O=C(O)Cc1cncs1 + hydrogen sulfide, S → O=C(O)CS + c1cscn1
Broken: C-C in O=C(O)Cc1cncs1 432.6, S-H in hydrogen sulfide, S 380.5
Formed: C-S in O=C(O)CS 287.3, C-H in c1cscn1 497.3
ΔH = 813.1 - 784.6 = 28.5 kJ/mol

O=Cc1cncs1 + hydrogen peroxide, OO → formic acid, O=CO + Oc1cncs1
Broken: C-C in O=Cc1cncs1 435.9, O-O in hydrogen peroxide, OO 209.5
Formed: C-O in formic acid, O=CO 456.8, C-O in Oc1cncs1 462.1
ΔH = 645.4 - 918.9 = -273.5 kJ/mol